Geometry and vibrations, calculated (gas phase, Å, at the energy minimum):

CN(c1ncns1)S(=O)(=O)C1(C=O)CCC1, C8H11N3O3S2:

Frequencies (harmonic, cm-1): 29, 42, 64, 66, 108, 122, 164, 174, 183, 225, 250, 278, 295, 314, 320, 347, 362, 374, 417, 520, 561, 575, 619, 626, 657, 681, 735, 771, 796, 854, 873, 888, 912, 922, 928, 952, 984, 1061, 1071, 1098, 1139, 1158, 1194, 1198, 1203, 1221, 1266, 1269, 1279, 1290, 1296, 1301, 1316, 1396, 1412, 1442, 1471, 1481, 1487, 1496, 1510, 1515, 1538, 1769, 2984, 3066, 3078, 3089, 3091, 3139, 3152, 3153, 3162, 3180, 3229
Zero-point energy: 126.1 kcal/mol
Entropy at 298.15 K (vibrations below 60 cm^-1 counted as 60): 525.2 J/(mol K)
Rotational constants (GHz): 0.756, 0.349, 0.335

27
C8H11N3O3S2
O 0.40 1.92 1.16
H 1.56 -3.31 3.42
C -1.67 -0.11 -0.12
S 0.79 1.29 -0.06
C 1.31 -0.72 1.59
H -1.84 2.35 -2.02
H -3.26 0.34 -1.57
O -0.67 -0.86 -2.67
H -1.55 0.02 0.95
H 1.64 -1.70 -1.00
C 2.26 -0.88 -0.64
C -0.67 0.76 -0.91
S 0.62 -0.02 3.02
N 0.79 -1.43 3.86
C 1.35 -2.31 3.07
H -3.59 1.07 0.01
H 0.24 0.92 -2.92
O 1.62 1.96 -1.01
H -1.66 2.61 -0.27
H -1.67 -1.16 -0.38
N 1.56 -0.10 0.38
C -0.32 0.22 -2.28
H 2.53 -0.21 -1.45
C -2.81 0.78 -0.68
C -1.77 1.86 -1.05
H 3.16 -1.29 -0.20
N 1.66 -1.97 1.78

CC(=O)N[C@@H]1CC[C@@H](c2cccs2)C1, C11H15NOS:

Frequencies (harmonic, cm-1): 21, 44, 52, 70, 93, 112, 138, 203, 239, 286, 314, 369, 389, 427, 461, 496, 527, 584, 601, 640, 642, 692, 704, 719, 768, 815, 842, 859, 873, 913, 918, 921, 956, 979, 1008, 1023, 1059, 1059, 1093, 1097, 1115, 1138, 1173, 1202, 1221, 1247, 1265, 1281, 1297, 1318, 1321, 1338, 1347, 1365, 1402, 1407, 1414, 1478, 1485, 1488, 1491, 1496, 1507, 1559, 1582, 1737, 3027, 3047, 3055, 3066, 3070, 3075, 3106, 3122, 3127, 3134, 3155, 3207, 3222, 3254, 3666
Zero-point energy: 153.0 kcal/mol
Entropy at 298.15 K (vibrations below 60 cm^-1 counted as 60): 495.0 J/(mol K)
Rotational constants (GHz): 1.545, 0.297, 0.276

29
C11H15NOS
H -2.12 0.34 -1.63
S -1.36 -3.19 -0.49
H 1.06 -1.54 -0.41
H 1.85 0.02 -1.85
C -1.09 -0.01 -1.52
O 0.62 2.21 1.06
C -2.29 -1.85 1.47
H 3.54 3.48 0.28
C 1.23 0.51 -1.10
C 0.75 -0.55 -0.08
H 0.11 1.29 -2.81
H 2.25 4.25 1.21
C -2.80 -3.17 1.62
H 3.18 2.94 1.92
H 3.00 1.68 -0.92
C 1.71 2.32 0.52
H 1.16 -0.38 0.91
C -2.37 -4.01 0.63
C -0.79 -0.46 -0.08
C -1.49 -1.70 0.37
H -0.95 -0.86 -2.20
H -3.45 -3.48 2.42
H -1.07 0.35 0.59
H -2.60 -5.05 0.49
C -0.05 1.06 -1.76
H -2.51 -1.04 2.14
N 2.08 1.54 -0.53
C 2.75 3.31 1.00
H -0.34 1.98 -1.25

CC(=O)N[C@@H]1CC[C@H](c2cccs2)C1, C11H15NOS:

Frequencies (harmonic, cm-1): 26, 32, 50, 68, 86, 124, 152, 186, 230, 307, 332, 348, 394, 416, 452, 524, 547, 602, 614, 629, 642, 675, 705, 748, 757, 838, 845, 866, 881, 903, 915, 928, 947, 1003, 1008, 1025, 1049, 1059, 1060, 1086, 1101, 1111, 1144, 1207, 1226, 1239, 1258, 1274, 1290, 1310, 1324, 1331, 1349, 1355, 1392, 1405, 1409, 1480, 1488, 1490, 1494, 1497, 1508, 1546, 1581, 1742, 3045, 3052, 3056, 3057, 3062, 3089, 3110, 3114, 3134, 3141, 3147, 3205, 3223, 3256, 3634
Zero-point energy: 152.9 kcal/mol
Entropy at 298.15 K (vibrations below 60 cm^-1 counted as 60): 493.6 J/(mol K)
Rotational constants (GHz): 1.172, 0.385, 0.317

29
C11H15NOS
C -1.46 -1.08 -0.24
H 1.87 2.39 -3.64
H -1.11 -1.33 -2.40
C -0.57 1.00 4.00
H -0.62 -1.21 3.82
H -0.70 -2.74 -1.41
H -1.68 -0.03 -0.41
H 1.32 -2.37 0.44
C -0.55 -0.13 1.96
C 0.93 -1.36 0.28
H -0.69 -2.15 1.48
C 0.72 -1.15 -1.22
S -0.51 1.53 1.51
O 0.76 -0.04 -3.77
C -0.47 -1.23 0.94
C -0.59 -0.25 3.32
H 1.65 -0.66 0.70
C -0.71 -1.65 -1.44
H 1.44 -1.69 -1.84
H -0.51 3.11 3.38
H 0.98 0.93 -0.79
H -0.60 1.11 5.07
H -2.41 -1.58 -0.04
C 1.02 2.21 -2.98
C -0.51 2.06 3.14
N 0.84 0.27 -1.53
H 0.13 2.59 -3.48
C 0.86 0.72 -2.81
H 1.16 2.73 -2.04